Bond lengths and angles, computed (isolated molecules, atoms numbered as in the SMILES, hydrogens last)

CC[C@H](c1ccccc1)c1ccc([N+](=O)[O-])cc1

bond: length (Å)
C1-C2: 1.522
C2-C3: 1.531
C3-C4: 1.516
C4:C5: 1.392
C5:C6: 1.393
C6:C7: 1.389
C7:C8: 1.392
C8:C9: 1.389
C3-C10: 1.516
C10:C11: 1.399
C11:C12: 1.385
C12:C13: 1.388
C13-N14: 1.466
N14=O15: 1.223
N14-O16: 1.223
C13:C17: 1.383
C17:C18: 1.391
C9:C4: 1.396
C18:C10: 1.394

angle: value (degrees)
C1-C2-C3: 112.3
C2-C3-C4: 111.3
C2-C3-C10: 113.9
C4-C3-C10: 110.1
C3-C4-C5: 120.9
C3-C4-C9: 120.4
C5-C4-C9: 118.7
C4-C5-C6: 120.8
C5-C6-C7: 120.0
C6-C7-C8: 119.6
C7-C8-C9: 120.2
C8-C9-C4: 120.7
C3-C10-C11: 118.5
C3-C10-C18: 122.9

CC[C@H](c1ccncn1)[C@H](CC[P@](C)c1ccccc1)OC

bond: length (Å)
C1-C2: 1.524
C2-C3: 1.538
C3-C4: 1.510
C4:C5: 1.392
C5:C6: 1.385
C6:N7: 1.335
N7:C8: 1.332
C8:N9: 1.331
C3-C10: 1.523
C10-C11: 1.528
C11-C12: 1.525
C12-P13: 1.846
P13-C14: 1.838
P13-C15: 1.834
C15:C16: 1.396
C16:C17: 1.393
C17:C18: 1.389
C18:C19: 1.393
C19:C20: 1.389
C10-O21: 1.420
O21-C22: 1.411
N9:C4: 1.340
C20:C15: 1.399

angle: value (degrees)
C1-C2-C3: 114.2
C2-C3-C4: 109.2
C2-C3-C10: 113.5
C4-C3-C10: 113.2
C3-C4-C5: 124.7
C3-C4-N9: 115.0
C5-C4-N9: 120.3
C4-C5-C6: 117.5
C5-C6-N7: 122.8
C6-N7-C8: 114.9
N7-C8-N9: 127.4
C8-N9-C4: 117.1
C3-C10-C11: 113.5
C3-C10-O21: 105.7

CC[C@H](c1nc2cncnc2o1)C(F)(F)F

bond: length (Å)
C1-C2: 1.521
C2-C3: 1.532
C3-C4: 1.488
C4:N5: 1.289
N5:C6: 1.394
C6:C7: 1.384
C7:N8: 1.337
N8:C9: 1.337
C9:N10: 1.342
N10:C11: 1.309
C11:O12: 1.360
C3-C13: 1.520
C13-F14: 1.334
C13-F15: 1.337
C13-F16: 1.336
O12:C4: 1.374
C11:C6: 1.389

angle: value (degrees)
C1-C2-C3: 111.8
C2-C3-C4: 112.0
C2-C3-C13: 111.2
C4-C3-C13: 111.1
C3-C4-N5: 126.8
C3-C4-O12: 116.8
N5-C4-O12: 116.3
C4-N5-C6: 103.3
N5-C6-C7: 134.8
N5-C6-C11: 109.1
C7-C6-C11: 116.1
C6-C7-N8: 119.1
C7-N8-C9: 118.2
N8-C9-N10: 128.0

CC[C@](c1nccnn1)(C(F)(F)F)S(=O)(=O)c1ccccc1Cl

bond: length (Å)
C1-C2: 1.525
C2-C3: 1.542
C3-C4: 1.516
C4:N5: 1.338
N5:C6: 1.321
C6:C7: 1.393
C7:N8: 1.327
N8:N9: 1.329
C3-C10: 1.544
C10-F11: 1.339
C10-F12: 1.330
C10-F13: 1.332
C3-S14: 1.855
S14=O15: 1.428
S14=O16: 1.430
S14-C17: 1.775
C17:C18: 1.395
C18:C19: 1.386
C19:C20: 1.389
C20:C21: 1.387
C21:C22: 1.390
C22-Cl23: 1.726
N9:C4: 1.332
C22:C17: 1.399

angle: value (degrees)
C1-C2-C3: 114.7
C2-C3-C4: 112.3
C2-C3-C10: 110.4
C2-C3-S14: 103.3
C4-C3-C10: 110.8
C4-C3-S14: 109.7
C10-C3-S14: 110.1
C3-C4-N5: 117.7
C3-C4-N9: 116.0
N5-C4-N9: 126.3
C4-N5-C6: 114.6
N5-C6-C7: 120.8
C6-C7-N8: 121.6
C7-N8-N9: 118.0

CC[C@H](c1nnc(Cn2nnc(OC)n2)o1)[C@@H](CO)[N+](=O)[O-]

bond: length (Å)
C1-C2: 1.521
C2-C3: 1.528
C3-C4: 1.487
C4:N5: 1.288
N5:N6: 1.399
N6:C7: 1.286
C7-C8: 1.481
C8-N9: 1.456
N9:N10: 1.313
N10:N11: 1.318
N11:C12: 1.347
C12-O13: 1.320
O13-C14: 1.433
C12:N15: 1.330
C7:O16: 1.350
C3-C17: 1.535
C17-C18: 1.529
C18-O19: 1.408
C17-N20: 1.499
N20=O21: 1.219
N20-O22: 1.224
O16:C4: 1.362
N15:N9: 1.326

angle: value (degrees)
C1-C2-C3: 112.7
C2-C3-C4: 111.4
C2-C3-C17: 111.5
C4-C3-C17: 109.1
C3-C4-N5: 129.2
C3-C4-O16: 117.9
N5-C4-O16: 112.7
C4-N5-N6: 106.2
N5-N6-C7: 105.7
N6-C7-C8: 126.8
N6-C7-O16: 113.5
C8-C7-O16: 119.6
C7-C8-N9: 111.7
C8-N9-N10: 124.4

CC[C@H](n1cc2c(Cl)c(OC)ccc2c1O)S(C)(=O)=O

bond: length (Å)
C1-C2: 1.523
C2-C3: 1.519
C3-N4: 1.439
N4:C5: 1.388
C5:C6: 1.380
C6:C7: 1.417
C7-Cl8: 1.723
C7:C9: 1.371
C9-O10: 1.358
O10-C11: 1.415
C9:C12: 1.435
C12:C13: 1.366
C13:C14: 1.415
C14:C15: 1.383
C15-O16: 1.348
C3-S17: 1.815
S17-C18: 1.762
S17=O19: 1.444
S17=O20: 1.432
C15:N4: 1.372
C14:C6: 1.438

angle: value (degrees)
C1-C2-C3: 111.5
C2-C3-N4: 114.4
C2-C3-S17: 112.6
N4-C3-S17: 109.4
C3-N4-C5: 126.3
C3-N4-C15: 123.2
C5-N4-C15: 110.3
N4-C5-C6: 106.7
C5-C6-C7: 132.6
C5-C6-C14: 108.3
C7-C6-C14: 119.1
C6-C7-Cl8: 119.0
C6-C7-C9: 119.8
Cl8-C7-C9: 121.2